# Electron affinities of radicals, calculated (isolated molecules, 298.15 K, from a machine-learned potential, ±1.8 kJ/mol)

radical: anion | electron affinity (kJ/mol)
[CH2]C(=O)NC=C: C=CNC([CH2-])=O | 180.9
CC([NH])(C#N)C1CO1: CC([NH-])(C#N)C1CO1 | 184.0
C=C[N]C(C)=O: C=C[N-]C(C)=O | 236.4